Conformers, computed (gas phase, atoms numbered as in the SMILES, hydrogens last, machine-learned potential, ±0.1 kcal/mol):

CO/C(Cc1ccc(C)cc1)=N\CCCO

conformer: shape | relative energy (kcal/mol)
1: C1-O2-C3-C4 13°; O2-C3-C4-C5 70°; C3-C4-C5-C6 40°; C3-N12-C13-C14 166°; N12-C13-C14-C15 56°; hydrogen bond O16-H···N12 1.97 Å | 0.00
2: C1-O2-C3-C4 5°; O2-C3-C4-C5 73°; C3-C4-C5-C6 -137°; C3-N12-C13-C14 -173°; N12-C13-C14-C15 -56°; hydrogen bond O16-H···N12 1.97 Å | 0.05
3: C1-O2-C3-C4 14°; O2-C3-C4-C5 68°; C3-C4-C5-C6 36°; C3-N12-C13-C14 125°; N12-C13-C14-C15 58°; hydrogen bond O16-H···N12 1.97 Å | 0.72
4: C1-O2-C3-C4 2°; O2-C3-C4-C5 72°; C3-C4-C5-C6 40°; C3-N12-C13-C14 89°; N12-C13-C14-C15 40°; hydrogen bond O16-H···N12 2.29 Å | 2.40
5: C1-O2-C3-C4 -11°; O2-C3-C4-C5 -71°; C3-C4-C5-C6 146°; C3-N12-C13-C14 -179°; N12-C13-C14-C15 -61° | 2.82

CC(C)(C)C[P@@H]CN

1: C1-C2-C5-P6 177°; C2-C5-P6-C7 173°; C5-P6-C7-N8 -79°; P6-C7-N8-H23 -64° | 0.00
2: C1-C2-C5-P6 -65°; C2-C5-P6-C7 177°; C5-P6-C7-N8 -80°; P6-C7-N8-H23 63° | 0.39
3: C1-C2-C5-P6 58°; C2-C5-P6-C7 179°; C5-P6-C7-N8 169°; P6-C7-N8-H23 -61° | 0.46
4: C1-C2-C5-P6 -56°; C2-C5-P6-C7 99°; C5-P6-C7-N8 166°; P6-C7-N8-H23 58° | 0.47
5: C1-C2-C5-P6 177°; C2-C5-P6-C7 179°; C5-P6-C7-N8 175°; P6-C7-N8-H23 179° | 0.95

CC(=O)c1cccc2ccc(F)cc12

1: C1-C2-C4-C5 17° | 0.00
2: C1-C2-C4-C5 136° | 2.17

Oc1ccc(F)cn1

1: H9-O1-C2-C3 180° | 0.00
2: H9-O1-C2-C3 1° | 4.99

C/C=N/CB(O)O

1: C2-N3-C4-B5 -130°; N3-C4-B5-O6 169°; C4-B5-O6-H14 178°; C4-B5-O7-H15 1°; hydrogen bond O7-H···N3 2.21 Å | 0.00
2: C2-N3-C4-B5 129°; N3-C4-B5-O6 -169°; C4-B5-O6-H14 2°; C4-B5-O7-H15 -1°; hydrogen bond O7-H···N3 2.21 Å | 2.44
3: C2-N3-C4-B5 106°; N3-C4-B5-O6 -29°; C4-B5-O6-H14 -179°; C4-B5-O7-H15 176° | 7.09

CCO[C@@H]1NC[C@@H](S(N)(=O)=O)C[C@@H]1O

1: C1-C2-O3-C4 177°; C2-O3-C4-N5 -69°; C6-C7-S8-N9 -63°; C7-S8-N9-H25 -114°; C12-C13-O14-H30 -174°; O3 on C4 equatorial; S8 on C7 equatorial; O14 on C13 axial | 0.00
2: C1-C2-O3-C4 109°; C2-O3-C4-N5 -64°; C6-C7-S8-N9 -63°; C7-S8-N9-H25 121°; C12-C13-O14-H30 -173°; O3 on C4 equatorial; S8 on C7 equatorial; O14 on C13 axial | 1.21
3: C1-C2-O3-C4 109°; C2-O3-C4-N5 -63°; C6-C7-S8-N9 63°; C7-S8-N9-H25 118°; C12-C13-O14-H30 -173°; O3 on C4 equatorial; S8 on C7 equatorial; O14 on C13 axial | 1.36
4: C1-C2-O3-C4 -177°; C2-O3-C4-N5 -138°; C6-C7-S8-N9 63°; C7-S8-N9-H25 -117°; C12-C13-O14-H30 -169°; O3 on C4 equatorial; S8 on C7 equatorial; O14 on C13 axial; hydrogen bond O14-H···O3 2.23 Å | 3.32
5: C1-C2-O3-C4 175°; C2-O3-C4-N5 -166°; C6-C7-S8-N9 -63°; C7-S8-N9-H25 124°; C12-C13-O14-H30 -141°; O3 on C4 equatorial; S8 on C7 equatorial; O14 on C13 axial; hydrogen bond O14-H···O3 2.21 Å | 3.33